**Reaction enthalpies from bond strengths, computed (gas phase, 298.15 K, bond dissociation enthalpies in kJ/mol, from a machine-learned potential, ±2 kJ/mol)**

COCOCC(F)F + N (ammonia) -> CON + COCC(F)F; broken O-C in COCOCC(F)F 375, N-H in N (ammonia) 449; formed O-N in CON 231, C-H in COCC(F)F 406; ΔH 824 - 637 = 187 kJ/mol

COCOCC=O + O (water) -> O=CCO + COCO; broken C-O in COCOCC=O 318, O-H in O (water) 496; formed C-O in O=CCO 369, O-H in COCO 439; ΔH 814 - 808 = 6 kJ/mol